**Enthalpies of isomers (computed, isolated molecules, 298.15 K, ±1.3 kJ/mol)**

C9H12N3O5PS

{"isomer": "C[P@](CO)c1cnc(S(N)(=O)=O)nc1C(=O)[C@H]1CO1", "relative_enthalpy_kj_per_mol": 2}
{"isomer": "C[P@](CO)c1cnc(S(N)(=O)=O)nc1C(=O)[C@@H]1CO1", "relative_enthalpy_kj_per_mol": 0}

C14H27N3O3S

{"isomer": "C[C@](CNN)(OCCC(=O)O)[C@H]1CNC[C@@H]2CCCS[C@H]21", "relative_enthalpy_kj_per_mol": 31}
{"isomer": "C[C@](CNN)(OCCC(=O)O)[C@H]1CNC[C@H]2CCCS[C@H]21", "relative_enthalpy_kj_per_mol": 9}
{"isomer": "C[C@](CNN)(OCCC(=O)O)[C@H]1CNC[C@H]2CCCS[C@@H]21", "relative_enthalpy_kj_per_mol": 3}
{"isomer": "C[C@](CNN)(OCCC(=O)O)[C@H]1CNC[C@@H]2CCCS[C@@H]21", "relative_enthalpy_kj_per_mol": 0}